Conformers, computed (isolated molecules, atoms numbered as in the SMILES, hydrogens last, from a machine-learned potential, ±0.4 kJ/mol)

**CC(=O)Oc1cccc2ccc(C(C)(C)C)cc12**

conformer,shape,energy above the lowest (kJ/mol)
1,C1-C2-O4-C5 176°; C2-O4-C5-C6 99°; C11-C12-C13-C14 -179°,0.00
2,C1-C2-O4-C5 -176°; C2-O4-C5-C6 -98°; C11-C12-C13-C14 119°,3.95
3,C1-C2-O4-C5 6°; C2-O4-C5-C6 -99°; C11-C12-C13-C14 -60°,11.36
4,C1-C2-O4-C5 6°; C2-O4-C5-C6 -99°; C11-C12-C13-C14 -120°,14.68

**CSc1cnc(C)c2c(/C=N/O)cccc12**

conformer,shape,energy above the lowest (kJ/mol)
1,C1-S2-C3-C4 -108°; C8-C9-C10-N11 -141°; C10-N11-O12-H25 -178°,0.00
2,C1-S2-C3-C4 -102°; C8-C9-C10-N11 141°; C10-N11-O12-H25 178°,0.38
3,C1-S2-C3-C4 103°; C8-C9-C10-N11 -138°; C10-N11-O12-H25 -178°,0.39

**N#Cc1ccc(C[C@](O)(C#N)OC(F)(F)F)cc1**

conformer,shape,energy above the lowest (kJ/mol)
1,C5-C6-C7-C8 -92°; C6-C7-C8-O9 178°; C7-C8-O9-H23 -175°; C7-C8-O12-C13 164°; C8-O12-C13-F14 159°,0.00
2,C5-C6-C7-C8 -84°; C6-C7-C8-O9 63°; C7-C8-O9-H23 -173°; C7-C8-O12-C13 166°; C8-O12-C13-F14 158°,0.94
3,C5-C6-C7-C8 93°; C6-C7-C8-O9 -54°; C7-C8-O9-H23 48°; C7-C8-O12-C13 -165°; C8-O12-C13-F14 78°,1.14
4,C5-C6-C7-C8 -94°; C6-C7-C8-O9 -60°; C7-C8-O9-H23 -175°; C7-C8-O12-C13 166°; C8-O12-C13-F14 37°,3.35
5,C5-C6-C7-C8 -91°; C6-C7-C8-O9 -57°; C7-C8-O9-H23 -165°; C7-C8-O12-C13 -160°; C8-O12-C13-F14 -38°,3.68

**CCN(C)/C=C\CF**

conformer,shape,energy above the lowest (kJ/mol)
1,C1-C2-N3-C4 -74°; C2-N3-C5-C6 -158°; C5-C6-C7-F8 -82°,0.00
2,C1-C2-N3-C4 -76°; C2-N3-C5-C6 -175°; C5-C6-C7-F8 85°,3.56
3,C1-C2-N3-C4 -89°; C2-N3-C5-C6 -26°; C5-C6-C7-F8 89°,3.97

**COc1ccc(O[C@H](c2ccccn2)C(C)C)c(C)c1**

conformer,shape,energy above the lowest (kJ/mol)
1,C1-O2-C3-C4 0°; C5-C6-O7-C8 -2°; C6-O7-C8-C9 -70°; O7-C8-C9-C10 -41°; O7-C8-C15-C16 -61°,0.00
2,C1-O2-C3-C4 179°; C5-C6-O7-C8 5°; C6-O7-C8-C9 -76°; O7-C8-C9-C10 -18°; O7-C8-C15-C16 58°,0.59
3,C1-O2-C3-C4 180°; C5-C6-O7-C8 -6°; C6-O7-C8-C9 -67°; O7-C8-C9-C10 -31°; O7-C8-C15-C16 -174°,3.43

**CS(=O)(=O)[C@]1(CN)NCCS1**

conformer,shape,energy above the lowest (kJ/mol)
1,C1-S2-C5-C6 170°; S2-C5-C6-N7 -179°; C5-C6-N7-H17 -76°; hydrogen bond N8-H···N7 2.28 Å,0.00
2,C1-S2-C5-C6 62°; S2-C5-C6-N7 69°; C5-C6-N7-H17 64°; hydrogen bond N7-H···O4 2.21 Å,3.74
3,C1-S2-C5-C6 -76°; S2-C5-C6-N7 68°; C5-C6-N7-H17 81°,5.82
4,C1-S2-C5-C6 63°; S2-C5-C6-N7 178°; C5-C6-N7-H17 -49°,6.53
5,C1-S2-C5-C6 -180°; S2-C5-C6-N7 -173°; C5-C6-N7-H17 168°,6.74